Conformers, calculated (gas phase, atoms numbered as in the SMILES, hydrogens last, ±0.4 kJ/mol):

C[P@@H]S

conformer: shape; ΔE (kJ/mol)
- 1: C1-P2-S3-H8 -122°; 0.0
- 2: C1-P2-S3-H8 51°; 3.3

C[P@@H]S(C)(=O)=O

- 1: C1-P2-S3-C4 -179°; 0.0
- 2: C1-P2-S3-C4 -91°; 0.2
- 3: C1-P2-S3-C4 58°; 2.5

C[P@@H][S@@](C)=O

- 1: C1-P2-S3-C4 -82°; 0.0
- 2: C1-P2-S3-C4 -176°; 8.4